Reaction thermochemistry, computed (isolated molecules, 298.15 K, machine-learned potential, ±3 kJ/mol):

| reaction | reaction enthalpy (kJ/mol) | ΔG (kJ/mol) |
| --- | --- | --- |
| CSc1ccc(Cl)cc1 + hydrogen peroxide, OO ⇌ CS(=O)c1ccc(Cl)cc1 + water, O | -215 | -208 |
| CSc1ccc(Cl)cc1 + chlorine, ClCl ⇌ CSc1ccc(Cl)c(Cl)c1 + hydrogen chloride, Cl | -118 | -114 |